Calculated reaction thermochemistry (gas phase, 298.15 K, machine-learned potential, ±0.02 eV)

reaction	heat of reaction (eV)	Gibbs energy of reaction (eV)
C#CC=N + [H][H] = C#CCN	-1.026	-0.659
C#CC=N + [H][H] = C=CC=N	-1.956	-1.564
C#CC=N + C = C#C + CC=N	0.200	0.196
C#CC=N + C = C#CC + C=N	0.218	0.179
CSCCC(Br)S(C)=O + ClCl = CSCCC(Br)S(=O)CCl + Cl	-0.999	-0.976
CSCCC(Br)S(C)=O + Cl = CSCCC(Cl)S(C)=O + Br	0.157	0.137
CSCCC(Br)S(C)=O + C = CCC(Br)S(C)=O + CSC	0.189	0.088
CSCCC(Br)S(C)=O + OO = CS(=O)CCC(Br)S(C)=O + O	-2.208	-2.137
ClCCCCCBr + ClCl = ClC(Cl)CCCCBr + Cl	-1.195	-1.176
ClCCCCCBr + ClCl = ClCCCCC(Cl)Br + Cl	-1.154	-1.124
ClCCCCCBr + Cl = ClCCCCCCl + Br	0.100	0.067
ClCCCCCBr = C=CCCCBr + Cl	0.613	0.142